Computed conformers (isolated molecules, atoms numbered as in the SMILES, hydrogens last, ±0.1 kcal/mol):

C[Si](C)(C)NC(=O)/C(=C/NO)c1onnc1C(=O)COC(F)(F)F:

| conformer | shape | relative energy (kcal/mol) |
| --- | --- | --- |
| 1 | C1-Si2-N5-C6 -62°; Si2-N5-C6-O7 1°; N5-C6-C8-C9 -179°; C8-C9-N10-O11 174°; C9-N10-O11-H37 120°; hydrogen bond N10-H···O18 1.76 Å | 0.00 |
| 2 | C1-Si2-N5-C6 175°; Si2-N5-C6-O7 9°; N5-C6-C8-C9 -153°; C8-C9-N10-O11 -165°; C9-N10-O11-H37 -115° | 2.27 |
| 3 | C1-Si2-N5-C6 179°; Si2-N5-C6-O7 0°; N5-C6-C8-C9 -168°; C8-C9-N10-O11 -157°; C9-N10-O11-H37 -114°; hydrogen bond N5-H···O18 1.79 Å | 3.52 |
| 4 | C1-Si2-N5-C6 -65°; Si2-N5-C6-O7 3°; N5-C6-C8-C9 179°; C8-C9-N10-O11 -29°; C9-N10-O11-H37 121° | 4.04 |
| 5 | C1-Si2-N5-C6 -65°; Si2-N5-C6-O7 4°; N5-C6-C8-C9 -44°; C8-C9-N10-O11 -153°; C9-N10-O11-H37 -123° | 4.44 |

CC#C[C@H]1O[C@H]1CN:

| conformer | shape | relative energy (kcal/mol) |
| --- | --- | --- |
| 1 | O5-C6-C7-N8 158°; C6-C7-N8-H16 -72° | 0.00 |
| 2 | O5-C6-C7-N8 -77°; C6-C7-N8-H16 -178° | 0.08 |
| 3 | O5-C6-C7-N8 -77°; C6-C7-N8-H16 -178° | 0.08 |
| 4 | O5-C6-C7-N8 -70°; C6-C7-N8-H16 -61° | 0.08 |
| 5 | O5-C6-C7-N8 -71°; C6-C7-N8-H16 57° | 0.09 |